**Calculated conformers (gas phase, atoms numbered as in the SMILES, hydrogens last, from a machine-learned potential, ±0.004 eV)**

CS[C@H](C)CCc1ccccc1

{"conformer": "1", "shape": "C1-S2-C3-C4 -74°; S2-C3-C5-C6 -64°; C3-C5-C6-C7 -57°; C5-C6-C7-C8 -74°", "energy_above_the_lowest_ev": 0.000}
{"conformer": "2", "shape": "C1-S2-C3-C4 70°; S2-C3-C5-C6 -58°; C3-C5-C6-C7 -62°; C5-C6-C7-C8 -77°", "energy_above_the_lowest_ev": 0.016}
{"conformer": "3", "shape": "C1-S2-C3-C4 -164°; S2-C3-C5-C6 -170°; C3-C5-C6-C7 61°; C5-C6-C7-C8 -108°", "energy_above_the_lowest_ev": 0.040}
{"conformer": "4", "shape": "C1-S2-C3-C4 -72°; S2-C3-C5-C6 -176°; C3-C5-C6-C7 58°; C5-C6-C7-C8 -114°", "energy_above_the_lowest_ev": 0.048}
{"conformer": "5", "shape": "C1-S2-C3-C4 71°; S2-C3-C5-C6 -57°; C3-C5-C6-C7 -178°; C5-C6-C7-C8 89°", "energy_above_the_lowest_ev": 0.052}

O=C(C[C@H]1CCC[C@H](Br)OC1)[C@]12CCC[C@H]1Sc1nncnc12

{"conformer": "1", "shape": "O1-C2-C3-C4 -46°; C2-C3-C4-C5 172°; O1-C2-C12-C13 -9°", "energy_above_the_lowest_ev": 0.000}
{"conformer": "2", "shape": "O1-C2-C3-C4 -47°; C2-C3-C4-C5 173°; O1-C2-C12-C13 -10°", "energy_above_the_lowest_ev": 0.017}
{"conformer": "3", "shape": "O1-C2-C3-C4 -24°; C2-C3-C4-C5 174°; O1-C2-C12-C13 102°", "energy_above_the_lowest_ev": 0.055}
{"conformer": "4", "shape": "O1-C2-C3-C4 6°; C2-C3-C4-C5 161°; O1-C2-C12-C13 26°", "energy_above_the_lowest_ev": 0.112}
{"conformer": "5", "shape": "O1-C2-C3-C4 -2°; C2-C3-C4-C5 162°; O1-C2-C12-C13 15°", "energy_above_the_lowest_ev": 0.128}

O=C(C[C@H]1CCC[C@@H](Br)OC1)[C@]12CCC[C@@H]1Sc1nncnc12

{"conformer": "1", "shape": "O1-C2-C3-C4 83°; C2-C3-C4-C5 159°; O1-C2-C12-C13 89°", "energy_above_the_lowest_ev": 0.000}
{"conformer": "2", "shape": "O1-C2-C3-C4 -1°; C2-C3-C4-C5 161°; O1-C2-C12-C13 32°", "energy_above_the_lowest_ev": 0.011}
{"conformer": "3", "shape": "O1-C2-C3-C4 -3°; C2-C3-C4-C5 162°; O1-C2-C12-C13 41°", "energy_above_the_lowest_ev": 0.012}
{"conformer": "4", "shape": "O1-C2-C3-C4 -95°; C2-C3-C4-C5 69°; O1-C2-C12-C13 46°", "energy_above_the_lowest_ev": 0.038}
{"conformer": "5", "shape": "O1-C2-C3-C4 26°; C2-C3-C4-C5 156°; O1-C2-C12-C13 114°", "energy_above_the_lowest_ev": 0.080}

C=C[C@H](OC(=O)CC1CCC1)c1ccco1

{"conformer": "1", "shape": "C1-C2-C3-O4 -121°; C2-C3-O4-C5 156°; C3-O4-C5-O6 -8°; O4-C5-C7-C8 -98°; C5-C7-C8-C9 168°", "energy_above_the_lowest_ev": 0.000}
{"conformer": "2", "shape": "C1-C2-C3-O4 -4°; C2-C3-O4-C5 157°; C3-O4-C5-O6 -8°; O4-C5-C7-C8 -66°; C5-C7-C8-C9 -163°", "energy_above_the_lowest_ev": 0.015}
{"conformer": "3", "shape": "C1-C2-C3-O4 -121°; C2-C3-O4-C5 156°; C3-O4-C5-O6 -3°; O4-C5-C7-C8 169°; C5-C7-C8-C9 -69°", "energy_above_the_lowest_ev": 0.023}
{"conformer": "4", "shape": "C1-C2-C3-O4 -3°; C2-C3-O4-C5 153°; C3-O4-C5-O6 -3°; O4-C5-C7-C8 -179°; C5-C7-C8-C9 69°", "energy_above_the_lowest_ev": 0.030}
{"conformer": "5", "shape": "C1-C2-C3-O4 5°; C2-C3-O4-C5 90°; C3-O4-C5-O6 1°; O4-C5-C7-C8 131°; C5-C7-C8-C9 -173°", "energy_above_the_lowest_ev": 0.031}

Nc1onc(C(=O)O/C=N/O)c1/C=N/O

{"conformer": "1", "shape": "H16-N1-C2-O3 21°; N4-C5-C6-O7 179°; C5-C6-O8-C9 179°; C6-O8-C9-N10 176°; C9-N10-O11-H19 180°; hydrogen bond N1-H···N14 2.22 Å", "energy_above_the_lowest_ev": 0.000}
{"conformer": "2", "shape": "H16-N1-C2-O3 -20°; N4-C5-C6-O7 -6°; C5-C6-O8-C9 180°; C6-O8-C9-N10 177°; C9-N10-O11-H19 179°; hydrogen bond N1-H···N14 2.18 Å", "energy_above_the_lowest_ev": 0.048}
{"conformer": "3", "shape": "H16-N1-C2-O3 -169°; N4-C5-C6-O7 154°; C5-C6-O8-C9 -49°; C6-O8-C9-N10 -36°; C9-N10-O11-H19 178°; hydrogen bond N1-H···N14 2.24 Å", "energy_above_the_lowest_ev": 0.202}

Nc1onc(C(=O)O/C=N/O)c1/C=N\O

{"conformer": "1", "shape": "H16-N1-C2-O3 157°; N4-C5-C6-O7 176°; C5-C6-O8-C9 179°; C6-O8-C9-N10 -180°; C9-N10-O11-H19 -180°; hydrogen bond N1-H···O15 1.95 Å", "energy_above_the_lowest_ev": 0.000}
{"conformer": "2", "shape": "H16-N1-C2-O3 154°; N4-C5-C6-O7 -1°; C5-C6-O8-C9 179°; C6-O8-C9-N10 176°; C9-N10-O11-H19 -180°; hydrogen bond N1-H···O15 1.96 Å", "energy_above_the_lowest_ev": 0.058}